Conformers, computed (gas phase, atoms numbered as in the SMILES, hydrogens last, machine-learned potential, ±0.004 eV)

C#C[C@H](CC=O)Cc1cccs1

conformer	shape	relative energy (eV)
1	C2-C3-C4-C5 171°; C3-C4-C5-O6 -8°; C2-C3-C7-C8 72°; C3-C7-C8-C9 -74°	0.000
2	C2-C3-C4-C5 71°; C3-C4-C5-O6 10°; C2-C3-C7-C8 -178°; C3-C7-C8-C9 -113°	0.034
3	C2-C3-C4-C5 -61°; C3-C4-C5-O6 -116°; C2-C3-C7-C8 -173°; C3-C7-C8-C9 -96°	0.041
4	C2-C3-C4-C5 165°; C3-C4-C5-O6 -5°; C2-C3-C7-C8 -66°; C3-C7-C8-C9 -83°	0.042
5	C2-C3-C4-C5 61°; C3-C4-C5-O6 -138°; C2-C3-C7-C8 -177°; C3-C7-C8-C9 -110°	0.052

O=C(O)CN(S)C(=O)O

conformer	shape	relative energy (eV)
1	O1-C2-O3-H10 -1°; O1-C2-C4-N5 6°; C2-C4-N5-S6 -77°; C4-N5-S6-H13 76°; C4-N5-C7-O8 10°	0.000
2	O1-C2-O3-H10 0°; O1-C2-C4-N5 1°; C2-C4-N5-S6 80°; C4-N5-S6-H13 -82°; C4-N5-C7-O8 167°	0.021
3	O1-C2-O3-H10 -1°; O1-C2-C4-N5 3°; C2-C4-N5-S6 -72°; C4-N5-S6-H13 -103°; C4-N5-C7-O8 12°	0.075
4	O1-C2-O3-H10 2°; O1-C2-C4-N5 -175°; C2-C4-N5-S6 -83°; C4-N5-S6-H13 79°; C4-N5-C7-O8 8°	0.082
5	O1-C2-O3-H10 -180°; O1-C2-C4-N5 114°; C2-C4-N5-S6 -92°; C4-N5-S6-H13 84°; C4-N5-C7-O8 -2°; hydrogen bond O3-H···O8 1.83 Å	0.127